Calculated conformers (isolated molecules, atoms numbered as in the SMILES, hydrogens last, ±0.004 eV)

COC/N=C\COC(C)=O:

| conformer | shape | energy above the lowest (eV) |
| --- | --- | --- |
| 1 | C1-O2-C3-N4 75°; O2-C3-N4-C5 29°; N4-C5-C6-O7 165°; C5-C6-O7-C8 79°; C6-O7-C8-C9 -179° | 0.000 |
| 2 | C1-O2-C3-N4 -72°; O2-C3-N4-C5 -44°; N4-C5-C6-O7 -162°; C5-C6-O7-C8 73°; C6-O7-C8-C9 180° | 0.011 |
| 3 | C1-O2-C3-N4 -178°; O2-C3-N4-C5 -8°; N4-C5-C6-O7 -179°; C5-C6-O7-C8 75°; C6-O7-C8-C9 178° | 0.032 |
| 4 | C1-O2-C3-N4 -65°; O2-C3-N4-C5 164°; N4-C5-C6-O7 54°; C5-C6-O7-C8 69°; C6-O7-C8-C9 -179° | 0.065 |

N[C@@H](C=O)C(=O)NCB(O)O:

| conformer | shape | energy above the lowest (eV) |
| --- | --- | --- |
| 1 | H12-N1-C2-C3 -94°; N1-C2-C3-O4 -163°; N1-C2-C5-O6 -16°; C2-C5-N7-C8 169°; C5-N7-C8-B9 66°; hydrogen bond O10-H···O6 1.82 Å | 0.000 |
| 2 | H12-N1-C2-C3 -162°; N1-C2-C3-O4 10°; N1-C2-C5-O6 164°; C2-C5-N7-C8 177°; C5-N7-C8-B9 64°; hydrogen bond O10-H···O6 1.80 Å | 0.002 |
| 3 | H12-N1-C2-C3 -95°; N1-C2-C3-O4 -5°; N1-C2-C5-O6 -33°; C2-C5-N7-C8 -178°; C5-N7-C8-B9 -65°; hydrogen bond N1-H···O6 2.22 Å; hydrogen bond O11-H···O6 1.83 Å | 0.019 |